# Calculated electron affinities of radicals (gas phase, 298.15 K, ±0.4 kcal/mol)

| radical | anion | electron affinity (kcal/mol) |
| --- | --- | --- |
| C[SiH2][CH]C(C)=O | C[SiH2][CH-]C(C)=O | 53.0 |